Conformers, calculated (isolated molecules, atoms numbered as in the SMILES, hydrogens last, from a machine-learned potential, ±0.4 kJ/mol)

**N/C=N/Cc1ccc(Cl)cc1**

conformer	shape	ΔE (kJ/mol)
1	H12-N1-C2-N3 -155°; C2-N3-C4-C5 -124°; N3-C4-C5-C6 160°	0.0
2	H12-N1-C2-N3 -154°; C2-N3-C4-C5 -122°; N3-C4-C5-C6 -44°	0.3
3	H12-N1-C2-N3 -16°; C2-N3-C4-C5 -120°; N3-C4-C5-C6 -50°	0.5
4	H12-N1-C2-N3 15°; C2-N3-C4-C5 -119°; N3-C4-C5-C6 -37°	0.6

**N/C=N/Cc1ccccc1**

conformer	shape	ΔE (kJ/mol)
1	H11-N1-C2-N3 -155°; C2-N3-C4-C5 -122°; N3-C4-C5-C6 16°	0.0
2	H11-N1-C2-N3 -154°; C2-N3-C4-C5 -121°; N3-C4-C5-C6 135°	0.4
3	H11-N1-C2-N3 -16°; C2-N3-C4-C5 -120°; N3-C4-C5-C6 -52°	0.5
4	H11-N1-C2-N3 -15°; C2-N3-C4-C5 119°; N3-C4-C5-C6 38°	0.7

**N/C=N\Cc1ccccc1**

conformer	shape	ΔE (kJ/mol)
1	H11-N1-C2-N3 -166°; C2-N3-C4-C5 70°; N3-C4-C5-C6 37°	0.0
2	H11-N1-C2-N3 19°; C2-N3-C4-C5 178°; N3-C4-C5-C6 -175°	2.4

**NC/C=N\CC(=O)O**

conformer	shape	ΔE (kJ/mol)
1	H9-N1-C2-C3 168°; N1-C2-C3-N4 174°; C3-N4-C5-C6 178°; N4-C5-C6-O7 -180°; C5-C6-O8-H16 0°; hydrogen bond O8-H···N4 1.91 Å	0.0
2	H9-N1-C2-C3 -57°; N1-C2-C3-N4 114°; C3-N4-C5-C6 -76°; N4-C5-C6-O7 24°; C5-C6-O8-H16 -177°	4.4